# Reaction energies (computed, isolated molecules, 298.15 K, ±0.03 eV)

reaction                                                                                        type                                             ΔH (eV)
C=CCSSCC=O + CN (methylamine) -> C=CCSSCC=NC + O (water)                                        imine formation with methylamine                 -0.238
C=CCSSCC=O + NO (hydroxylamine) -> C=CCSSCC=NO + O (water)                                      oxime formation                                  -0.589
CC#CCSSCC(C)C + ClCl (chlorine) -> CC#CCSSC(Cl)C(C)C + Cl (hydrogen chloride)                   chlorination of a saturated carbon               -1.253
CC#CCSSCC(C)C + ClCl (chlorine) -> CC#CCSSCC(C)CCl + Cl (hydrogen chloride)                     chlorination of a saturated carbon               -1.273
CC#CCSSCCc1ccccc1 + O[N+](=O)[O-] (nitric acid) -> CC#CCSSCCc1ccc([N+](=O)[O-])cc1 + O (water)  nitration of the aromatic ring with nitric acid  -1.342
CC#CCSSCS(C)(=O)=O + [H][H] (hydrogen) -> CC#CCS + CS(=O)(=O)CS                                 cleavage of the disulfide with hydrogen          -0.154
CC#CCSSCS(C)(=O)=O + C (methane) -> CC#CC + CSSCS(C)(=O)=O                                      exchange of groups with methane                  0.101
CC#CCSSC[N+](=O)[O-] + C (methane) -> C#CCSSC[N+](=O)[O-] + CC (ethane)                         exchange of groups with methane                  0.375
CC#CCSSC[N+](=O)[O-] + [H][H] (hydrogen) -> CC=CCSSC[N+](=O)[O-]                                hydrogenation of the C#C bond to C=C             -1.789
CC#CCSSCc1ccc(Cl)cc1 + [H][H] (hydrogen) -> CC#CCS + SCc1ccc(Cl)cc1                             cleavage of the disulfide with hydrogen          -0.067
CC#CCSSCc1ccc(Cl)cc1 + C (methane) -> CC#CC + CSSCc1ccc(Cl)cc1                                  exchange of groups with methane                  0.079